Conformers, calculated (gas phase, atoms numbered as in the SMILES, hydrogens last, from a machine-learned potential, ±0.004 eV)

CSN1CCC(C#N)CC1:

conformer,shape,relative energy (eV)
1,C1-S2-N3-C4 66°; S2 on N3 equatorial; C7 on C6 equatorial,0.000
2,C1-S2-N3-C4 123°; S2 on N3 equatorial; C7 on C6 equatorial,0.042
3,C1-S2-N3-C4 -66°,0.246
4,C1-S2-N3-C4 107°,0.299

CSN1CCC(C(=O)O)CC1:

conformer,shape,relative energy (eV)
1,C1-S2-N3-C4 67°; C5-C6-C7-O8 117°; C6-C7-O9-H20 179°; S2 on N3 equatorial; C7 on C6 equatorial,0.000
2,C1-S2-N3-C4 110°; C5-C6-C7-O8 -10°; C6-C7-O9-H20 179°; S2 on N3 equatorial; C7 on C6 equatorial,0.044
3,C1-S2-N3-C4 -116°; C5-C6-C7-O8 -11°; C6-C7-O9-H20 179°; S2 on N3 axial; C7 on C6 equatorial,0.074
4,C1-S2-N3-C4 -113°; C5-C6-C7-O8 -113°; C6-C7-O9-H20 -179°; S2 on N3 equatorial; C7 on C6 equatorial,0.075
5,C1-S2-N3-C4 66°; C5-C6-C7-O8 14°; C6-C7-O9-H20 2°; S2 on N3 equatorial; C7 on C6 equatorial,0.228

CSN1CCC(C)CC1:

conformer,shape,relative energy (eV)
1,C1-S2-N3-C4 66°; S2 on N3 equatorial; C7 on C6 equatorial,0.000
2,C1-S2-N3-C4 -123°; S2 on N3 equatorial; C7 on C6 equatorial,0.050
3,C1-S2-N3-C4 117°; S2 on N3 axial; C7 on C6 equatorial,0.075
4,C1-S2-N3-C4 -66°,0.270

CSN1CCC(C=O)CC1:

conformer,shape,relative energy (eV)
1,C1-S2-N3-C4 65°; C5-C6-C7-O8 6°; S2 on N3 equatorial; C7 on C6 axial,0.000
2,C1-S2-N3-C4 66°; C5-C6-C7-O8 -120°; S2 on N3 equatorial; C7 on C6 equatorial,0.005
3,C1-S2-N3-C4 -117°; C5-C6-C7-O8 124°; S2 on N3 equatorial; C7 on C6 equatorial,0.036
4,C1-S2-N3-C4 -118°; C5-C6-C7-O8 -134°; S2 on N3 equatorial; C7 on C6 axial,0.060
5,C1-S2-N3-C4 115°; C5-C6-C7-O8 124°; S2 on N3 axial; C7 on C6 equatorial,0.065

CSN1CCC(Cl)CC1:

conformer,shape,relative energy (eV)
1,C1-S2-N3-C4 -66°; S2 on N3 equatorial; Cl7 on C6 axial,0.000
2,C1-S2-N3-C4 -67°; S2 on N3 equatorial; Cl7 on C6 equatorial,0.010
3,C1-S2-N3-C4 122°; S2 on N3 equatorial; Cl7 on C6 equatorial,0.055
4,C1-S2-N3-C4 126°; S2 on N3 equatorial; Cl7 on C6 axial,0.064
5,C1-S2-N3-C4 -70°,0.280

CSN1CCC(NC(C)=O)CC1:

conformer,shape,relative energy (eV)
1,C1-S2-N3-C4 -66°; C5-C6-N7-C8 79°; C6-N7-C8-C9 -175°; S2 on N3 equatorial; N7 on C6 equatorial,0.000
2,C1-S2-N3-C4 66°; C5-C6-N7-C8 77°; C6-N7-C8-C9 -180°; S2 on N3 equatorial; N7 on C6 axial,0.046
3,C1-S2-N3-C4 117°; C5-C6-N7-C8 157°; C6-N7-C8-C9 177°; S2 on N3 equatorial; N7 on C6 equatorial,0.055
4,C1-S2-N3-C4 120°; C5-C6-N7-C8 160°; C6-N7-C8-C9 177°; S2 on N3 equatorial; N7 on C6 equatorial,0.056
5,C1-S2-N3-C4 -116°; C5-C6-N7-C8 78°; C6-N7-C8-C9 -175°; S2 on N3 axial; N7 on C6 equatorial,0.066